**Tautomers (computed, gas phase, 298.15 K, machine-learned potential, ±3 kJ/mol)**

| tautomer A | tautomer B | ΔH (A to B) (kJ/mol) | ΔG (A to B) (kJ/mol) |
| --- | --- | --- | --- |
| O=C1CC(Cl)CN1F | OC1=CC(Cl)CN1F | 58.9 | 58.6 |
| COC(=O)CC(=O)Nc1cccc(Cl)c1 | COC(O)=CC(=O)Nc1cccc(Cl)c1 | 45.9 | 48.6 |
| COC(=O)CC(=O)Nc1cccc(Cl)c1 | COC(=O)CC(O)=Nc1cccc(Cl)c1 | 54.2 | 54.8 |
| COC(=O)CC(=O)Nc1cccc(Cl)c1 | COC(=O)C=C(O)Nc1cccc(Cl)c1 | 37.6 | 40.0 |
| COC(=O)CC(=O)Nc1cccc(Cl)c1 | COC(O)=CC(O)=Nc1cccc(Cl)c1 | 95.9 | 98.6 |
| CSc1coc(C(C)=O)n1 | C=C(O)c1nc(SC)co1 | 28.6 | 31.3 |
| COC(=O)c1cccc2cc(OC)[nH]c12 | COC(=O)C1C=CC=C2C=C(OC)N=C21 | 167.6 | 164.6 |
| C#Cc1ccc2ccc(OC(C)=O)nc2c1 | C#Cc1ccc2ccc(OC(=C)O)nc2c1 | 82.1 | 86.6 |
| C=Cc1coc(C)n1 | C=CC1=COC(=C)N1 | 103.6 | 105.4 |
| NC(=O)Cc1ccc(COC(F)(F)F)cc1Br | NC(O)=Cc1ccc(COC(F)(F)F)cc1Br | 81.6 | 82.6 |
| NC(=O)Cc1ccc(COC(F)(F)F)cc1Br | N=C(O)Cc1ccc(COC(F)(F)F)cc1Br | 47.7 | 49.1 |